Conformers of OCC[C@@H]1C=CC1 (computed, gas phase, atoms numbered as in the SMILES, hydrogens last, from a machine-learned potential, ±0.1 kcal/mol)

conformer: shape | relative energy (kcal/mol)
- 1: H8-O1-C2-C3 -179°; O1-C2-C3-C4 65°; C2-C3-C4-C5 172° | 0.00
- 2: H8-O1-C2-C3 179°; O1-C2-C3-C4 -63°; C2-C3-C4-C5 -71° | 0.06
- 3: H8-O1-C2-C3 71°; O1-C2-C3-C4 -72°; C2-C3-C4-C5 45° | 0.14
- 4: H8-O1-C2-C3 64°; O1-C2-C3-C4 63°; C2-C3-C4-C5 173° | 0.15
- 5: H8-O1-C2-C3 -61°; O1-C2-C3-C4 -177°; C2-C3-C4-C5 173° | 0.36